Computed tautomers (gas phase, 298.15 K, ±1.7 kJ/mol):

| tautomer A | tautomer B | ΔH (A to B) (kJ/mol) | ΔG (A to B) (kJ/mol) |
| --- | --- | --- | --- |
| COC(=O)C1COCO1 | COC(O)=C1COCO1 | 107.8 | 106.0 |
| O=C(O)CC1COCO1 | OC(O)=CC1COCO1 | 92.9 | 94.3 |
| BrC1=NOCC1 | BrC1=CCON1 | 68.1 | 68.1 |